**Deprotonation enthalpies (computed, isolated molecules, 298.15 K, from a machine-learned potential, ±0.6 kcal/mol)**

CNC(=O)OCCc1ccccc1:

ion formed	atom	deprotonation enthalpy (kcal/mol)
C[N-]C(=O)OCCc1ccccc1	N	357.5

O=C(O)CC=CC(=O)CC(F)(F)F:

ion formed	atom	deprotonation enthalpy (kcal/mol)
O=C(C=CCC(=O)O)[CH-]C(F)(F)F	C	325.7
O=C(O)[CH-]C=CC(=O)CC(F)(F)F	C	328.6
O=C([O-])CC=CC(=O)CC(F)(F)F	O	330.2